Enthalpies of isomers, calculated (isolated molecules, 298.15 K):

**C11H18N8O2 (±0.3 kcal/mol)**

isomer,relative enthalpy (kcal/mol)
CN[C@@H]1C[C@@]2(/N=N/c3noc(C=O)n3)[C@@H]1NCC[C@H]2NN,0.0
CN[C@@H]1C[C@@]2(/N=N/c3noc(C=O)n3)[C@H](NN)CCN[C@@H]12,2.4
CN[C@@H]1C[C@@]2(/N=N/c3noc(C=O)n3)[C@@H](NN)CCN[C@@H]12,3.1
CN[C@@H]1C[C@@]2(/N=N/c3noc(C=O)n3)[C@@H](NN)CCN[C@H]12,12.6

**C15H19N3O2 (±0.9 kcal/mol)**

isomer,relative enthalpy (kcal/mol)
CNc1cnc2c([C@@H](N)CCO)cc(C(C)=O)cc2c1,0.0
CC(=O)[C@@H]1C[C@H]2CCCC[C@@H]2C[C@@H](C#N)c2onnc21,43.7
C#CNC[C@@H]1CN[C@@H](OC(=O)c2ccccc2NC)C1,44.3
CC[C@@H](c1c(C#N)cncc1[N+](=O)[O-])C1CCCCC1,70.7

**C8H12N2O (±0.2 kcal/mol)**

isomer,relative enthalpy (kcal/mol)
CN(/C=C/[C@@H]1CO1)CCC#N,0.0
CN(/C=C\[C@@H]1CO1)CCC#N,3.0

**C4H6F3NOS (±0.2 kcal/mol)**

isomer,relative enthalpy (kcal/mol)
C/N=C(\S)COC(F)(F)F,0.0
C/N=C(/S)COC(F)(F)F,5.1

**C5H6F3NO2 (±0.2 kcal/mol)**

isomer,relative enthalpy (kcal/mol)
CC(=O)N/C=C\OC(F)(F)F,0.0
CC(=O)N/C=C/OC(F)(F)F,3.7

**C15H15NOS (±0.3 kcal/mol)**

isomer,relative enthalpy (kcal/mol)
C=C[C@@H](CC(C)=O)S/C=C/c1ccc(C#N)cc1,0.0
C=C[C@@H](CC(C)=O)S/C=C\c1ccc(C#N)cc1,1.7

**C11H17N3O2 (±0.3 kcal/mol)**

isomer,relative enthalpy (kcal/mol)
c1noc(O[C@@H]2CC[C@H]3CCCN[C@@H]3C2)n1,0.0
c1noc(O[C@@H]2CC[C@H]3CCCN[C@H]3C2)n1,2.3
c1noc(O[C@@H]2CC[C@@H]3CCCN[C@@H]3C2)n1,2.6
c1noc(O[C@@H]2CC[C@@H]3CCCN[C@H]3C2)n1,5.6

**C6H10O2S (±0.19 kcal/mol)**

isomer,relative enthalpy (kcal/mol)
C=CC[C@@H]1O[C@H]1[S@@](C)=O,0.0
C=CC[C@@H]1O[C@H]1[S@](C)=O,0.6
C=CC[C@@H]1O[C@@H]1[S@@](C)=O,0.8
C=CC[C@@H]1O[C@@H]1[S@](C)=O,2.0